**Calculated electron affinities of radicals (isolated molecules, 298.15 K, ±0.6 kcal/mol)**

radical: anion; electron affinity (kcal/mol)
[CH2]C(=O)c1cc2cccc(C(=O)OC)c2[nH]1: [CH2-]C(=O)c1cc2cccc(C(=O)OC)c2[nH]1; 55.0
COC(=O)c1cccc2c1[N]C(C(C)C)=C2: COC(=O)c1cccc2cc(C(C)C)[n-]c12; 63.3
COC(=O)C1=Cc2ccccc2[N]1: COC(=O)c1cc2ccccc2[n-]1; 65.2
COC(=O)C1=Cc2cccc(F)c2[N]1: COC(=O)c1cc2cccc(F)c2[n-]1; 70.0
COC(=O)c1cccc2c1[N]C(C(C)=O)=C2: COC(=O)c1cccc2cc(C(C)=O)[n-]c12; 72.8
COC(=O)C1=Cc2cccc([N+](=O)[O-])c2[N]1: COC(=O)c1cc2cccc([N+](=O)[O-])c2[n-]1; 79.7
COC(=O)c1cccc2c1[N]C(C#N)=C2: COC(=O)c1cccc2cc(C#N)[n-]c12; 79.9